Calculated conformers (isolated molecules, atoms numbered as in the SMILES, hydrogens last, ±0.1 kcal/mol)

**N#C[C@H]1SC[C@H]1C(F)F**

conformer,shape,ΔE (kcal/mol)
1,C5-C6-C7-F8 -63°,0.00
2,C5-C6-C7-F8 -60°,0.96
3,C5-C6-C7-F8 -71°,1.50
4,C5-C6-C7-F8 44°,1.74
5,C5-C6-C7-F8 50°,2.40

**N#C[C@H]1SC[C@@H]1C(F)F**

conformer,shape,ΔE (kcal/mol)
1,C5-C6-C7-F8 -173°,0.00
2,C5-C6-C7-F8 70°,0.13

**O=Cc1ccc(CO)nc1**

conformer,shape,ΔE (kcal/mol)
1,O1-C2-C3-C4 1°; C5-C6-C7-O8 179°; C6-C7-O8-H16 1°; hydrogen bond O8-H···N9 1.99 Å,0.00
2,O1-C2-C3-C4 0°; C5-C6-C7-O8 -1°; C6-C7-O8-H16 180°,1.63

**C/C=C\C(=O)CCCO**

conformer,shape,ΔE (kcal/mol)
1,C2-C3-C4-O5 15°; C3-C4-C6-C7 -174°; C4-C6-C7-C8 72°; C6-C7-C8-O9 61°; C7-C8-O9-H21 -177°,0.00
2,C2-C3-C4-O5 14°; C3-C4-C6-C7 175°; C4-C6-C7-C8 -72°; C6-C7-C8-O9 -62°; C7-C8-O9-H21 176°,0.01
3,C2-C3-C4-O5 9°; C3-C4-C6-C7 -83°; C4-C6-C7-C8 -72°; C6-C7-C8-O9 70°; C7-C8-O9-H21 -69°; hydrogen bond O9-H···O5 2.07 Å,0.32
4,C2-C3-C4-O5 -16°; C3-C4-C6-C7 179°; C4-C6-C7-C8 178°; C6-C7-C8-O9 60°; C7-C8-O9-H21 177°,0.47
5,C2-C3-C4-O5 -17°; C3-C4-C6-C7 -180°; C4-C6-C7-C8 -178°; C6-C7-C8-O9 61°; C7-C8-O9-H21 68°,0.53